Geometry, calculated (isolated molecules, Å, at the energy minimum)

**CP(C)(=O)CS(C)(=O)=O, C4H11O3PS**

Rotational constants (GHz): 2.174, 0.789, 0.773

20
CP(C)(=O)CS(C)(=O)=O C4H11O3PS
C 0.50 1.74 -1.20
P 0.42 -0.03 -0.94
C -0.27 -0.71 -2.45
O 1.69 -0.66 -0.52
C -0.93 -0.30 0.26
S -0.56 0.18 1.94
C 0.71 -0.93 2.44
O -0.02 1.51 1.90
O -1.74 -0.08 2.72
H 0.82 2.22 -0.28
H -0.47 2.15 -1.50
H 1.23 1.94 -1.99
H -0.40 -1.78 -2.34
H 0.43 -0.52 -3.27
H -1.23 -0.25 -2.70
H -1.20 -1.36 0.27
H -1.81 0.28 0.01
H 1.52 -0.87 1.72
H 0.30 -1.93 2.49
H 1.01 -0.59 3.43

**CP(C)(=O)Cc1ccc(Cl)cc1, C9H12ClOP**

Rotational constants (GHz): 2.028, 0.310, 0.298

24
CP(C)(=O)Cc1ccc(Cl)cc1 C9H12ClOP
C -0.41 2.27 -2.56
P 0.42 1.27 -1.31
C 0.32 2.23 0.21
O 1.79 0.86 -1.68
C -0.71 -0.13 -1.05
C -0.31 -0.98 0.13
C 0.94 -1.60 0.17
C 1.33 -2.35 1.27
C 0.45 -2.48 2.35
Cl 0.93 -3.41 3.73
C -0.79 -1.87 2.33
C -1.16 -1.12 1.22
H -1.39 2.60 -2.23
H -0.50 1.69 -3.48
H 0.21 3.15 -2.76
H -0.71 2.50 0.45
H 0.92 3.13 0.09
H 0.74 1.64 1.02
H -0.67 -0.71 -1.98
H -1.73 0.24 -0.93
H 1.63 -1.47 -0.66
H 2.29 -2.83 1.31
H -1.46 -1.99 3.17
H -2.14 -0.65 1.20

**CP(C)(=O)Cc1ccc(F)cc1, C9H12FOP**

Rotational constants (GHz): 2.086, 0.405, 0.385

24
CP(C)(=O)Cc1ccc(F)cc1 C9H12FOP
C -2.18 0.56 -0.11
P -0.79 1.67 0.19
C -1.13 3.14 -0.80
O -0.53 1.95 1.61
C 0.62 0.89 -0.66
C 0.91 -0.49 -0.11
C 1.32 -0.65 1.21
C 1.56 -1.92 1.73
C 1.39 -3.02 0.90
F 1.63 -4.25 1.39
C 0.99 -2.89 -0.42
C 0.75 -1.61 -0.92
H -3.07 1.01 0.32
H -1.99 -0.38 0.40
H -2.33 0.38 -1.17
H -1.33 2.88 -1.84
H -2.00 3.64 -0.37
H -0.28 3.81 -0.74
H 0.42 0.84 -1.73
H 1.47 1.56 -0.50
H 1.41 0.21 1.85
H 1.87 -2.07 2.75
H 0.87 -3.77 -1.03
H 0.44 -1.50 -1.95